**Geometry and vibrations, computed (isolated molecules, Å, at the energy minimum)**

CCO[C@H]1c2ncsc2C[C@@](C)(C(N)=O)[C@]1(N)P(C)C, C13H22N3O2PS

Vibrational wavenumbers, cm⁻¹: 42, 47, 59, 84, 90, 104, 106, 148, 157, 183, 206, 223, 224, 243, 245, 252, 263, 269, 277, 283, 297, 314, 320, 348, 353, 372, 374, 380, 434, 446, 493, 513, 539, 561, 575, 638, 652, 685, 712, 724, 738, 763, 788, 801, 817, 826, 829, 834, 868, 877, 895, 916, 919, 924, 938, 969, 973, 1008, 1059, 1088, 1109, 1134, 1146, 1155, 1166, 1169, 1184, 1190, 1193, 1271, 1289, 1295, 1310, 1312, 1314, 1333, 1344, 1370, 1376, 1388, 1406, 1420, 1446, 1460, 1468, 1476, 1481, 1492, 1494, 1496, 1502, 1508, 1509, 1532, 1586, 1612, 1666, 1745, 3007, 3020, 3031, 3037, 3041, 3046, 3052, 3080, 3081, 3112, 3118, 3125, 3125, 3132, 3144, 3146, 3151, 3228, 3441, 3459, 3557, 3675
Zero-point energy: 916 kJ/mol
Entropy at 298.15 K (vibrations below 60 cm^-1 counted as 60): 626.1 J/(mol K)
Rotational constants (GHz): 0.367, 0.292, 0.186

42
C13H22N3O2PS
C 2.2861 3.5443 0.9511
C 0.8997 2.9635 0.8273
O 1.0148 1.7065 0.1632
C -0.2282 1.0694 -0.0581
C -0.8178 1.4431 -1.3881
N -0.7829 2.7369 -1.8594
C -1.3737 2.8029 -3.0145
S -2.0163 1.3173 -3.6051
C -1.4435 0.5334 -2.1870
C -1.5828 -0.9221 -1.8892
C -1.2649 -1.2194 -0.3975
C -2.4587 -0.7765 0.4506
C -1.1763 -2.7643 -0.3383
N -0.0615 -3.3180 -0.8697
O -2.1093 -3.4350 0.0686
C 0.0336 -0.4604 0.0291
N 1.1469 -0.8258 -0.8616
P 0.4756 -0.6932 1.8718
C 0.2761 -2.4811 2.2408
C 2.3127 -0.6676 1.8400
H 2.9358 2.8778 1.5167
H 2.2440 4.5020 1.4676
H 2.7198 3.7002 -0.0346
H 0.4515 2.8010 1.8131
H 0.2513 3.6221 0.2483
H -0.9189 1.3554 0.7417
H -1.4723 3.7125 -3.5861
H -2.5990 -1.2676 -2.0886
H -0.9249 -1.5038 -2.5379
H -2.2469 -0.8531 1.5164
H -2.7303 0.2542 0.2285
H -3.3071 -1.4191 0.2343
H 0.7525 -2.7276 -0.9954
H 0.0204 -4.3160 -0.7917
H 1.9702 -0.3164 -0.5649
H 0.9472 -0.4740 -1.7949
H 0.6281 -2.6052 3.2662
H 0.8617 -3.1278 1.5904
H -0.7677 -2.7860 2.2096
H 2.6731 0.3142 1.5424
H 2.7318 -1.4337 1.1867
H 2.6502 -0.8626 2.8582

CCO[C@H]1c2ncsc2C[C@@](C)(C(N)=O)[C@@]1(N)P(C)C, C13H22N3O2PS

Vibrational wavenumbers, cm⁻¹: 34, 56, 71, 77, 84, 103, 108, 148, 162, 168, 192, 211, 235, 242, 247, 255, 260, 265, 271, 292, 300, 308, 320, 327, 342, 356, 377, 402, 412, 472, 504, 540, 548, 559, 595, 609, 628, 673, 690, 697, 726, 747, 767, 772, 799, 813, 821, 834, 849, 876, 886, 895, 910, 919, 959, 964, 968, 1021, 1057, 1101, 1112, 1138, 1140, 1154, 1161, 1166, 1187, 1193, 1208, 1252, 1274, 1276, 1308, 1313, 1320, 1336, 1348, 1364, 1370, 1400, 1405, 1410, 1440, 1458, 1463, 1468, 1473, 1474, 1485, 1492, 1502, 1508, 1512, 1532, 1584, 1638, 1662, 1745, 2990, 2994, 3025, 3040, 3040, 3045, 3047, 3076, 3107, 3114, 3116, 3118, 3126, 3130, 3135, 3141, 3154, 3229, 3473, 3504, 3556, 3659
Zero-point energy: 915 kJ/mol
Entropy at 298.15 K (vibrations below 60 cm^-1 counted as 60): 627.0 J/(mol K)
Rotational constants (GHz): 0.408, 0.264, 0.237

42
C13H22N3O2PS
C 1.7122 -3.2104 1.3451
C 0.6112 -2.2478 1.7149
O 0.5188 -1.2884 0.6703
C -0.5171 -0.3381 0.8306
C -0.3029 0.5932 1.9893
N -0.6094 0.2177 3.2799
C -0.3328 1.1890 4.0987
S 0.2968 2.6151 3.3656
C 0.1879 1.8558 1.8326
C 0.5257 2.4906 0.5250
C 0.6457 1.4302 -0.5833
C 0.6724 2.1591 -1.9302
C 2.0248 0.7438 -0.3849
N 2.4417 -0.1035 -1.3656
O 2.7576 1.0606 0.5350
C -0.5975 0.4680 -0.4817
N -1.8065 1.2998 -0.4951
P -0.6564 -0.7547 -1.9292
C -1.7712 0.0771 -3.1305
C -1.8386 -2.0138 -1.3074
H 1.5001 -3.6885 0.3898
H 2.6601 -2.6810 1.2663
H 1.8082 -3.9822 2.1073
H -0.3519 -2.7622 1.8186
H 0.8220 -1.7516 2.6630
H -1.4691 -0.8608 0.9896
H -0.4797 1.1338 5.1658
H 1.4681 3.0290 0.5976
H -0.2494 3.2064 0.2432
H -0.2742 2.6729 -2.0869
H 1.4806 2.8910 -1.9342
H 0.8503 1.4734 -2.7567
H 3.2760 -0.6138 -1.1288
H 1.7410 -0.6051 -1.8920
H -1.9222 1.7525 0.4057
H -2.6241 0.7151 -0.6179
H -1.3229 0.9941 -3.5028
H -1.8911 -0.6090 -3.9699
H -2.7556 0.3094 -2.7279
H -1.3611 -2.6441 -0.5608
H -2.1157 -2.6390 -2.1562
H -2.7518 -1.5836 -0.8919

N#C[C@H]1CSCS[C@H]1SC[C@@]1(OC(F)(F)F)CC[C@H]1CCO, C13H18F3NO2S3

Vibrational wavenumbers, cm⁻¹: 17, 31, 39, 44, 52, 65, 76, 86, 105, 120, 125, 138, 165, 170, 172, 223, 231, 255, 276, 278, 281, 302, 332, 337, 350, 377, 388, 407, 443, 471, 501, 530, 555, 596, 627, 647, 660, 679, 699, 699, 717, 749, 759, 771, 796, 804, 820, 834, 858, 893, 909, 922, 931, 946, 965, 988, 1050, 1054, 1065, 1068, 1086, 1091, 1117, 1158, 1165, 1171, 1172, 1198, 1208, 1218, 1224, 1234, 1244, 1249, 1258, 1265, 1271, 1281, 1291, 1302, 1319, 1338, 1342, 1364, 1377, 1398, 1410, 1424, 1433, 1456, 1464, 1486, 1493, 1511, 1514, 2295, 3018, 3033, 3046, 3051, 3061, 3068, 3072, 3074, 3078, 3086, 3100, 3106, 3118, 3121, 3132, 3142, 3167, 3846
Zero-point energy: 805 kJ/mol
Entropy at 298.15 K (vibrations below 60 cm^-1 counted as 60): 673.0 J/(mol K)
Rotational constants (GHz): 0.342, 0.154, 0.147

40
C13H18F3NO2S3
N 2.9590 1.6355 2.5608
C 2.6824 0.8214 1.7878
C 2.3072 -0.1444 0.7529
C 3.5172 -0.6193 -0.0668
S 4.7823 -1.5046 0.8586
C 3.7490 -2.8444 1.4687
S 2.4066 -2.2981 2.5421
C 1.5029 -1.3251 1.3089
S -0.0165 -0.8828 2.2000
C -0.7673 0.4284 1.2098
C -1.4532 -0.0171 -0.0700
O -0.3611 -0.4130 -0.9509
C -0.5046 -1.4411 -1.7888
F -1.5148 -1.2856 -2.6524
F -0.7009 -2.6042 -1.1633
F 0.6184 -1.5444 -2.4918
C -2.6599 -0.9355 0.1967
C -3.5416 0.3368 0.1494
C -2.4216 1.0343 -0.6558
C -2.1497 2.5151 -0.5070
C -0.8997 2.9674 -1.2512
O -0.9588 2.6845 -2.6403
H 1.6602 0.3788 0.0451
H 3.1502 -1.2462 -0.8813
H 4.0205 0.2410 -0.5050
H 3.3512 -3.4280 0.6381
H 4.3845 -3.4862 2.0751
H 1.2594 -1.9806 0.4725
H -1.5157 0.8473 1.8833
H -0.0458 1.2206 1.0160
H -2.8861 -1.5857 -0.6423
H -2.6163 -1.5215 1.1107
H -4.5085 0.2443 -0.3355
H -3.6756 0.7843 1.1330
H -2.5661 0.7898 -1.7091
H -2.0493 2.7860 0.5476
H -3.0073 3.0670 -0.8971
H -0.0055 2.5161 -0.8108
H -0.7928 4.0470 -1.1668
H -0.7324 1.7621 -2.7709

N#C[C@H]1CSCS[C@@H]1SC[C@]1(OC(F)(F)F)CC[C@@H]1CCO, C13H18F3NO2S3

Vibrational wavenumbers, cm⁻¹: 21, 30, 31, 50, 63, 68, 85, 98, 102, 123, 133, 158, 172, 206, 218, 221, 233, 241, 263, 283, 297, 306, 320, 336, 376, 394, 416, 427, 450, 464, 485, 489, 522, 529, 558, 630, 678, 684, 684, 707, 744, 761, 793, 799, 802, 814, 827, 840, 867, 883, 913, 919, 946, 951, 967, 1003, 1030, 1041, 1054, 1084, 1094, 1104, 1120, 1147, 1154, 1168, 1191, 1193, 1202, 1212, 1221, 1237, 1241, 1251, 1265, 1267, 1285, 1289, 1299, 1300, 1317, 1331, 1335, 1351, 1358, 1402, 1417, 1424, 1434, 1464, 1466, 1478, 1486, 1503, 1514, 2285, 3012, 3030, 3036, 3043, 3048, 3051, 3078, 3078, 3082, 3084, 3086, 3105, 3118, 3128, 3140, 3141, 3152, 3807
Zero-point energy: 805 kJ/mol
Entropy at 298.15 K (vibrations below 60 cm^-1 counted as 60): 666.4 J/(mol K)
Rotational constants (GHz): 0.343, 0.141, 0.128

40
C13H18F3NO2S3
N -3.2444 -0.9148 2.0957
C -2.2449 -1.4810 2.2329
C -1.0017 -2.2554 2.3398
C -1.3540 -3.7410 2.1641
S 0.0214 -4.8518 2.4868
C 1.1061 -4.2605 1.1832
S 1.6059 -2.5334 1.3456
C -0.0137 -1.7335 1.2824
S 0.3395 0.0319 1.5243
C -0.6376 0.7794 0.1952
C 0.0995 1.0105 -1.1200
O -0.8486 1.5498 -2.0909
C -1.9232 0.8269 -2.4406
F -2.2900 1.1810 -3.6630
F -1.6859 -0.4907 -2.4387
F -2.9673 1.0332 -1.6341
C 1.0154 -0.1130 -1.6507
C 2.2373 0.6997 -1.1716
C 1.3305 1.9493 -1.0974
C 1.5255 2.9869 -0.0105
C 0.6957 4.2413 -0.2349
O -0.7012 3.9871 -0.2467
H -0.5709 -2.0942 3.3292
H -1.7427 -3.9118 1.1583
H -2.1345 -4.0152 2.8716
H 2.0215 -4.8471 1.2328
H 0.6405 -4.4228 0.2106
H -0.4491 -1.8630 0.2894
H -1.5135 0.1517 0.0492
H -0.9862 1.7372 0.5795
H 0.9549 -0.1578 -2.7357
H 0.8820 -1.1101 -1.2398
H 2.5737 0.3815 -0.1885
H 3.0842 0.7614 -1.8498
H 1.3452 2.4405 -2.0746
H 1.3059 2.5685 0.9739
H 2.5814 3.2725 0.0027
H 0.8620 4.9503 0.5738
H 1.0037 4.7230 -1.1683
H -0.9224 3.5337 -1.0651

O=C(Nc1nccc(Cl)n1)[C@H]1CCC[C@H]2CCN[C@@H]2C1, C14H19ClN4O

Vibrational wavenumbers, cm⁻¹: 17, 29, 50, 75, 90, 115, 138, 152, 174, 194, 218, 230, 245, 278, 312, 356, 362, 380, 398, 442, 451, 457, 461, 525, 588, 643, 646, 660, 686, 692, 748, 769, 783, 802, 807, 827, 834, 862, 884, 892, 930, 941, 965, 996, 997, 1003, 1018, 1031, 1045, 1052, 1072, 1088, 1113, 1127, 1135, 1150, 1165, 1181, 1189, 1218, 1230, 1239, 1244, 1251, 1267, 1300, 1309, 1315, 1328, 1332, 1342, 1350, 1358, 1367, 1370, 1391, 1396, 1405, 1408, 1427, 1451, 1478, 1490, 1493, 1497, 1498, 1504, 1526, 1535, 1608, 1622, 1760, 2928, 2960, 3008, 3014, 3024, 3031, 3047, 3057, 3063, 3069, 3090, 3093, 3094, 3100, 3113, 3185, 3246, 3520, 3590
Zero-point energy: 861 kJ/mol
Entropy at 298.15 K (vibrations below 60 cm^-1 counted as 60): 563.3 J/(mol K)
Rotational constants (GHz): 0.548, 0.157, 0.137

39
C14H19ClN4O
O -0.3428 -1.1387 3.4494
C -0.7204 -1.0037 2.3053
N -1.6816 -1.9080 1.8446
C -2.4173 -2.0189 0.6857
N -2.2873 -1.1312 -0.2940
C -3.0500 -1.3410 -1.3708
C -3.9288 -2.4006 -1.4862
C -3.9698 -3.2504 -0.3853
Cl -5.0323 -4.6072 -0.4056
N -3.2386 -3.0862 0.6923
C -0.1474 0.0239 1.3625
C 0.4682 1.1920 2.1393
C 0.3890 2.5083 1.3625
C 1.3016 2.6409 0.1453
C 1.2261 1.4892 -0.8509
C 2.0602 1.7381 -2.1312
C 3.0981 0.6151 -2.1432
N 2.3954 -0.4604 -1.4497
C 1.8150 0.1911 -0.2761
C 0.8320 -0.7230 0.4356
H -1.9131 -2.6093 2.5327
H -2.9437 -0.6221 -2.1725
H -4.5400 -2.5623 -2.3579
H -0.9601 0.4017 0.7443
H -0.0806 1.3099 3.0733
H 1.4968 0.9661 2.4274
H 0.6080 3.3317 2.0454
H -0.6485 2.6463 1.0424
H 2.3416 2.7340 0.4757
H 1.0577 3.5742 -0.3681
H 0.1828 1.3123 -1.1262
H 1.4290 1.6726 -3.0154
H 2.5270 2.7228 -2.1245
H 3.3883 0.3083 -3.1462
H 4.0013 0.9356 -1.6057
H 3.0199 -1.2123 -1.1861
H 2.6067 0.4844 0.4317
H 1.3938 -1.4572 1.0205
H 0.2637 -1.2658 -0.3202

O=C(Nc1nccc(Cl)n1)[C@H]1CCC[C@@H]2CCN[C@H]2C1, C14H19ClN4O

Vibrational wavenumbers, cm⁻¹: 21, 26, 46, 79, 87, 120, 127, 133, 176, 192, 221, 224, 255, 303, 318, 349, 362, 371, 399, 422, 449, 451, 471, 529, 590, 638, 646, 662, 694, 698, 738, 740, 767, 803, 821, 828, 848, 860, 874, 894, 932, 952, 966, 994, 1005, 1016, 1025, 1033, 1045, 1050, 1081, 1096, 1105, 1118, 1133, 1147, 1165, 1193, 1197, 1202, 1225, 1233, 1237, 1258, 1272, 1291, 1301, 1306, 1321, 1328, 1334, 1348, 1359, 1366, 1385, 1392, 1402, 1408, 1422, 1434, 1449, 1458, 1485, 1491, 1499, 1500, 1509, 1525, 1530, 1605, 1625, 1760, 2914, 2956, 3017, 3028, 3035, 3041, 3051, 3060, 3064, 3072, 3080, 3087, 3095, 3096, 3114, 3186, 3246, 3524, 3589
Zero-point energy: 861 kJ/mol
Entropy at 298.15 K (vibrations below 60 cm^-1 counted as 60): 562.7 J/(mol K)
Rotational constants (GHz): 0.442, 0.212, 0.165

39
C14H19ClN4O
O -3.0997 -0.9514 1.4863
C -2.4398 -0.6913 0.5035
N -2.8727 -1.2393 -0.7097
C -2.4528 -1.1378 -2.0151
N -3.2423 -1.7811 -2.8860
C -2.8690 -1.7194 -4.1597
C -1.7375 -1.0398 -4.5909
C -1.0141 -0.4211 -3.5853
Cl 0.4241 0.4497 -3.9774
N -1.3449 -0.4534 -2.3097
C -1.1877 0.1479 0.5489
C -1.2282 1.0774 1.7663
C -0.2163 2.2241 1.6674
C 1.2037 1.9211 2.1674
C 1.6685 0.4841 1.9652
C 3.1968 0.2985 2.1180
C 3.6426 -0.2673 0.7694
N 2.4580 -1.0022 0.3354
C 1.3479 -0.0834 0.5742
C 0.0147 -0.8055 0.5075
H -3.7121 -1.7904 -0.6045
H -3.5025 -2.2375 -4.8674
H -1.4401 -0.9960 -5.6248
H -1.1534 0.7582 -0.3545
H -1.0941 0.5050 2.6854
H -2.2319 1.4995 1.8245
H -0.5978 3.0798 2.2260
H -0.1729 2.5476 0.6242
H 1.2734 2.1522 3.2328
H 1.9024 2.5948 1.6633
H 1.1654 -0.1521 2.6955
H 3.7005 1.2355 2.3539
H 3.4193 -0.4114 2.9122
H 3.8928 0.5551 0.0844
H 4.5059 -0.9259 0.8428
H 2.5116 -1.2697 -0.6392
H 1.3507 0.7412 -0.1596
H -0.0412 -1.5072 1.3436
H -0.0276 -1.3883 -0.4143